Computed bond dissociation enthalpy by substituent (gas phase, 298.15 K, ±0.6 kcal/mol)

substituent,molecule,product,bond dissociation enthalpy (kcal/mol)
mercapto,O=C(OCS)C(O)c1ccccc1,O=C(OCS)[C](O)c1ccccc1 + [H],76.1
H,COC(=O)C(O)c1ccccc1,COC(=O)[C](O)c1ccccc1 + [H],76.4
ethyl,CCCOC(=O)C(O)c1ccccc1,CCCOC(=O)[C](O)c1ccccc1 + [H],76.7
cyclopropyl,O=C(OCC1CC1)C(O)c1ccccc1,O=C(OCC1CC1)[C](O)c1ccccc1 + [H],76.8
aminomethyl,NCCOC(=O)C(O)c1ccccc1,NCCOC(=O)[C](O)c1ccccc1 + [H],77.2

substituent,molecule,product,bond dissociation enthalpy (kcal/mol)
H,CC(=O)Nc1cccc(N)c1,C[C]=O + [NH]c1cccc(N)c1,83.3
tert-butyl,CC(C)(C)CC(=O)Nc1cccc(N)c1,CC(C)(C)C[C]=O + [NH]c1cccc(N)c1,83.3
cyclopropyl,Nc1cccc(NC(=O)CC2CC2)c1,[NH]c1cccc(N)c1 + O=[C]CC1CC1,84.7
aminomethyl,NCCC(=O)Nc1cccc(N)c1,NCC[C]=O + [NH]c1cccc(N)c1,86.0
cyano,N#CCC(=O)Nc1cccc(N)c1,N#CC[C]=O + [NH]c1cccc(N)c1,87.8